Bond lengths and angles, computed (isolated molecules, atoms numbered as in the SMILES, hydrogens last)

NC(=O)O/N=C/[C@@H](O)n1cnnn1:

bond: length (Å)
N1-C2: 1.353
C2=O3: 1.193
C2-O4: 1.391
O4-N5: 1.386
N5=C6: 1.267
C6-C7: 1.508
C7-O8: 1.380
C7-N9: 1.468
N9:C10: 1.339
C10:N11: 1.315
N11:N12: 1.355
N12:N13: 1.293
N13:N9: 1.342
N1-H14: 1.002
N1-H15: 1.001
C6-H16: 1.084
C7-H17: 1.091
O8-H18: 0.968
C10-H19: 1.073

angle: value (degrees)
N1-C2-O3: 127.6
N1-C2-O4: 107.3
O3-C2-O4: 125.1
C2-O4-N5: 111.1
O4-N5-C6: 111.6
N5-C6-C7: 115.3
C6-C7-O8: 113.2
C6-C7-N9: 108.1
O8-C7-N9: 108.8
C7-N9-C10: 130.9
C7-N9-N13: 120.6
C10-N9-N13: 108.5
N9-C10-N11: 108.5
C10-N11-N12: 105.8

NC(=O)O/N=C\[C@@H](O)n1cnnn1:

bond: length (Å)
N1-C2: 1.343
C2=O3: 1.198
C2-O4: 1.388
O4-N5: 1.406
N5=C6: 1.274
C6-C7: 1.513
C7-O8: 1.387
C7-N9: 1.457
N9:C10: 1.340
C10:N11: 1.313
N11:N12: 1.358
N12:N13: 1.289
N13:N9: 1.345
N1-H14: 1.001
N1-H15: 1.002
C6-H16: 1.082
C7-H17: 1.087
O8-H18: 0.964
C10-H19: 1.075

angle: value (degrees)
N1-C2-O3: 127.7
N1-C2-O4: 115.4
O3-C2-O4: 116.8
C2-O4-N5: 114.7
O4-N5-C6: 109.4
N5-C6-C7: 124.7
C6-C7-O8: 111.9
C6-C7-N9: 109.2
O8-C7-N9: 110.7
C7-N9-C10: 133.1
C7-N9-N13: 118.6
C10-N9-N13: 108.2
N9-C10-N11: 108.6
C10-N11-N12: 105.8

CC(=O)NC(=O)c1ccccc1Br:

bond: length (Å)
C1-C2: 1.496
C2=O3: 1.209
C2-N4: 1.403
N4-C5: 1.376
C5=O6: 1.212
C5-C7: 1.502
C7:C8: 1.398
C8:C9: 1.385
C9:C10: 1.391
C10:C11: 1.388
C11:C12: 1.391
C12-Br13: 1.895
C12:C7: 1.395
C1-H14: 1.085
C1-H15: 1.087
C1-H16: 1.087
N4-H17: 1.009
C8-H18: 1.081
C9-H19: 1.080
C10-H20: 1.080
C11-H21: 1.080

angle: value (degrees)
C1-C2-O3: 123.8
C1-C2-N4: 118.6
O3-C2-N4: 117.6
C2-N4-C5: 129.4
N4-C5-O6: 124.1
N4-C5-C7: 115.1
O6-C5-C7: 120.7
C5-C7-C8: 115.3
C5-C7-C12: 126.5
C8-C7-C12: 118.2
C7-C8-C9: 121.2
C8-C9-C10: 119.7
C9-C10-C11: 120.1
C10-C11-C12: 119.8

COC(=O)[C@@]1(C(=O)O[C@@H](CO)[C@@H](F)[P@@](C)CP(C)C)C[C@@H](Br)N1:

bond: length (Å)
C1-O2: 1.435
O2-C3: 1.333
C3=O4: 1.202
C3-C5: 1.521
C5-C6: 1.520
C6=O7: 1.199
C6-O8: 1.341
O8-C9: 1.442
C9-C10: 1.526
C10-O11: 1.410
C9-C12: 1.512
C12-F13: 1.397
C12-P14: 1.855
P14-C15: 1.832
P14-C16: 1.838
C16-P17: 1.848
P17-C18: 1.836
P17-C19: 1.838
C5-C20: 1.540
C20-C21: 1.534
C21-Br22: 1.984
C21-N23: 1.441
N23-C5: 1.473
C1-H24: 1.087
C1-H25: 1.083
C1-H26: 1.087
C9-H27: 1.089
C10-H28: 1.088
C10-H29: 1.094
O11-H30: 0.964
C12-H31: 1.095
C15-H32: 1.090
C15-H33: 1.089
C15-H34: 1.087
C16-H35: 1.093
C16-H36: 1.094
C18-H37: 1.091
C18-H38: 1.090
C18-H39: 1.089
C19-H40: 1.092
C19-H41: 1.089
C19-H42: 1.090
C20-H43: 1.086
C20-H44: 1.083
C21-H45: 1.083
N23-H46: 1.011

angle: value (degrees)
C1-O2-C3: 114.2
O2-C3-O4: 125.0
O2-C3-C5: 112.0
O4-C3-C5: 122.9
C3-C5-C6: 108.8
C3-C5-C20: 113.9
C3-C5-N23: 117.0
C6-C5-C20: 115.6
C6-C5-N23: 112.1
C20-C5-N23: 88.6
C5-C6-O7: 125.2
C5-C6-O8: 109.6
O7-C6-O8: 125.3
C6-O8-C9: 116.3

COC(=O)[C@@]1(C(=O)O[C@@H](CO)[C@@H](F)[P@](C)CP(C)C)C[C@@H](Br)N1:

bond: length (Å)
C1-O2: 1.437
O2-C3: 1.323
C3=O4: 1.210
C3-C5: 1.522
C5-C6: 1.519
C6=O7: 1.204
C6-O8: 1.330
O8-C9: 1.448
C9-C10: 1.520
C10-O11: 1.411
C9-C12: 1.510
C12-F13: 1.397
C12-P14: 1.876
P14-C15: 1.835
P14-C16: 1.850
C16-P17: 1.849
P17-C18: 1.836
P17-C19: 1.839
C5-C20: 1.549
C20-C21: 1.531
C21-Br22: 1.944
C21-N23: 1.454
N23-C5: 1.470
C1-H24: 1.083
C1-H25: 1.086
C1-H26: 1.086
C9-H27: 1.090
C10-H28: 1.091
C10-H29: 1.091
O11-H30: 0.965
C12-H31: 1.092
C15-H32: 1.087
C15-H33: 1.089
C15-H34: 1.090
C16-H35: 1.093
C16-H36: 1.094
C18-H37: 1.090
C18-H38: 1.090
C18-H39: 1.091
C19-H40: 1.090
C19-H41: 1.092
C19-H42: 1.090
C20-H43: 1.085
C20-H44: 1.084
C21-H45: 1.087
N23-H46: 1.014

angle: value (degrees)
C1-O2-C3: 114.9
O2-C3-O4: 124.2
O2-C3-C5: 112.1
O4-C3-C5: 123.7
C3-C5-C6: 108.6
C3-C5-C20: 119.4
C3-C5-N23: 112.5
C6-C5-C20: 113.2
C6-C5-N23: 113.0
C20-C5-N23: 89.0
C5-C6-O7: 123.9
C5-C6-O8: 110.2
O7-C6-O8: 125.9
C6-O8-C9: 116.7

N#C/N=C/C=C\Oc1ccccc1:

bond: length (Å)
N1#C2: 1.162
C2-N3: 1.343
N3=C4: 1.292
C4-C5: 1.437
C5=C6: 1.343
C6-O7: 1.350
O7-C8: 1.384
C8:C9: 1.388
C9:C10: 1.392
C10:C11: 1.389
C11:C12: 1.392
C12:C13: 1.388
C13:C8: 1.388
C4-H14: 1.088
C5-H15: 1.079
C6-H16: 1.083
C9-H17: 1.081
C10-H18: 1.080
C11-H19: 1.080
C12-H20: 1.080
C13-H21: 1.080

angle: value (degrees)
N1-C2-N3: 175.1
C2-N3-C4: 117.1
N3-C4-C5: 120.0
C4-C5-C6: 122.7
C5-C6-O7: 121.7
C6-O7-C8: 117.4
O7-C8-C9: 121.9
O7-C8-C13: 116.6
C9-C8-C13: 121.5
C8-C9-C10: 118.8
C9-C10-C11: 120.5
C10-C11-C12: 119.8
C11-C12-C13: 120.4
C12-C13-C8: 119.0